## Calculated conformers (gas phase, atoms numbered as in the SMILES, hydrogens last, ±0.4 kJ/mol)

### C/C=C/C=C\c1ccc(F)cc1

| conformer | shape | energy above the lowest (kJ/mol) |
| --- | --- | --- |
| 1 | C2-C3-C4-C5 176°; C4-C5-C6-C7 -41° | 0.0 |
| 2 | C2-C3-C4-C5 -41°; C4-C5-C6-C7 -43° | 16.2 |

### C/C=C\C=C/c1ccc(F)cc1

| conformer | shape | energy above the lowest (kJ/mol) |
| --- | --- | --- |
| 1 | C2-C3-C4-C5 171°; C4-C5-C6-C7 -38° | 0.0 |
| 2 | C2-C3-C4-C5 -51°; C4-C5-C6-C7 -35° | 9.2 |
| 3 | C2-C3-C4-C5 -51°; C4-C5-C6-C7 143° | 9.3 |